Geometry, computed (gas phase, Å, at the energy minimum):

CCOC[C@]1(Cl)COCCC[C@@H]1[C@](C)(C[N+](=O)[O-])[C@@H](C)CO, C15H28ClNO5

50
CCOC[C@]1(Cl)COCCC[C@@H]1[C@](C)(C[N+](=O)[O-])[C@@H](C)CO
H 0.4685 0.3105 3.3716
Cl 2.6130 0.1807 1.6452
H -1.8454 -0.7850 -0.2192
H 0.9624 4.5631 -0.4977
O 1.5028 -2.9979 -2.8809
H -4.1504 -0.4322 3.7183
H 1.0133 -3.0364 -0.4930
H -1.2967 1.5544 0.1671
H -0.9594 -0.7886 -2.3965
H -3.8210 -0.2177 1.9947
C -2.0669 -0.3309 3.2236
H -1.9405 -1.4160 3.1249
H -0.3544 4.0732 0.5753
O 1.4325 3.0746 0.7710
O -1.2671 0.3271 2.2574
H 1.9774 -0.2601 -3.0098
H 0.7067 0.9332 -2.8784
H -1.1144 0.9654 -1.4551
H 1.3373 -2.0544 0.9230
H 2.0547 -2.3915 -3.3795
C -0.5679 1.4252 -0.6340
H 0.7238 2.6305 -1.8666
C 0.8576 2.1946 1.6994
C -0.0672 2.7846 -1.1310
N 2.7305 -1.9316 -0.5636
C -3.5044 0.0651 2.9969
H -0.8816 3.3045 -1.6426
H -0.1878 2.4577 1.8797
H -3.6239 1.1410 3.1079
C 0.9086 0.7066 1.3168
H -1.3658 -2.4277 -0.6391
H 0.6226 -0.2640 -4.1505
H -1.0052 -1.7891 0.9497
H 0.2338 -1.0941 2.3405
H 1.4019 2.2991 2.6383
C 0.1894 -2.4694 -2.8199
C 0.4656 3.7033 -0.0512
C 1.2915 -2.0401 -0.1610
H 1.4704 0.7769 -0.7069
C 0.2777 -1.0043 -0.6659
H -0.3816 -3.1901 -2.2366
C -1.0613 -1.5294 -0.1033
O 3.0991 -1.0108 -1.2735
C 0.9074 -0.1078 -3.1079
H -1.7333 -0.0500 4.2288
C 0.5646 0.4650 -0.1856
C 0.0890 -1.0580 -2.2319
H -0.2556 -2.4439 -3.8195
C 0.0928 -0.0115 2.3923
O 3.4569 -2.8036 -0.1216

Rotational constants (GHz): 0.327, 0.207, 0.196

CCOC[C@]12CCCC[C@H]1C2, C10H18O

29
CCOC[C@]12CCCC[C@H]1C2
H 1.5491 2.6019 0.7254
H 0.7645 1.5404 -2.7649
C -1.2350 1.1538 -2.0234
C 0.9696 -1.9062 0.8801
C 0.7027 0.2674 1.7748
H -1.7538 0.0478 1.2013
C 0.7080 2.2337 0.1536
H 0.5472 -1.6393 -0.0935
H 1.9021 0.5718 -0.6229
O 0.4020 -1.1082 1.9005
H -1.6628 0.9121 -2.9967
C -1.8940 0.3292 -0.9261
H -1.6341 -0.7233 -1.0754
C 0.6809 -3.3514 1.2058
H -2.9807 0.3995 -0.9872
C 0.2659 0.8811 -2.0511
H 2.0508 -1.7248 0.8309
C 0.0837 0.9257 0.5676
C 0.9140 1.0116 -0.6932
H -1.4284 2.2163 -1.8509
H 1.7912 0.4140 1.7514
H 1.1001 -4.0034 0.4405
H 0.0375 2.9996 -0.2111
H 0.4181 -0.1418 -2.4076
H -0.3935 -3.5182 1.2539
H 1.1136 -3.6180 2.1679
C -1.4283 0.7756 0.4571
H -1.9070 1.7258 0.7076
H 0.3164 0.7275 2.6855

Rotational constants (GHz): 1.669, 0.760, 0.690

CCOC[C@]12CSC[C@H]1N(CN)C[C@H](O)[C@@H]2C, C12H24N2O2S

41
CCOC[C@]12CSC[C@H]1N(CN)C[C@H](O)[C@@H]2C
N 3.3463 1.9240 1.3345
C -1.8497 -1.3651 -3.0749
C -0.5694 -0.1414 -1.5498
H 0.7820 -2.3473 2.7995
H -3.1708 -2.6235 -4.2016
H 2.1120 2.3903 2.9382
H 0.3682 -0.5830 -1.9109
C 0.7996 1.1041 0.1376
H -2.7247 -3.2702 -2.6173
O 0.0180 -1.8407 3.0829
C 0.5196 -2.1195 0.2418
C 2.0366 2.3285 1.8542
H 0.7009 2.2078 -1.7104
C -0.4312 -1.0575 0.7960
H 1.3468 0.4039 3.3616
H -2.0924 -0.4494 -3.6267
H -0.9083 -0.1250 2.6758
H 1.1341 3.2225 -0.3432
S -1.2321 2.7914 -0.3753
H -1.4372 -1.4815 0.7830
H -3.8870 -1.9456 -2.7341
H 0.1877 -2.4502 -0.7389
C 0.5202 2.3813 -0.6504
H 1.6862 0.6015 -0.2802
C -0.4537 0.2249 -0.0687
H 0.5201 -3.0013 0.8821
H -0.7722 0.7556 -2.1432
H 2.0358 -0.4285 1.9657
H 4.0892 2.2962 1.9082
H -0.9306 -1.7780 -3.5088
H 3.4942 2.2725 0.3975
C -1.6339 1.1406 0.2861
O -1.6322 -1.0544 -1.7129
N 0.9814 1.3784 1.5630
H -1.7721 1.2233 1.3593
H 1.7254 3.3111 1.4998
C 1.1657 0.1459 2.3183
H -2.5500 0.7792 -0.1760
C -2.9777 -2.3628 -3.1620
C -0.0901 -0.6994 2.2453
H 1.5451 -1.7585 0.1547

Rotational constants (GHz): 0.564, 0.323, 0.249

CCOC[C@]12CSC[C@@H]1N(CN)C[C@@H](O)[C@H]2C, C12H24N2O2S

41
CCOC[C@]12CSC[C@@H]1N(CN)C[C@@H](O)[C@H]2C
C 0.6876 -0.9145 0.9494
N -1.8167 -2.1824 -3.0922
H -2.5221 -1.9279 0.1076
H 2.6003 -1.9191 0.7999
C 1.5429 -2.1570 0.7028
H 0.3782 3.8530 1.1693
O -0.8375 -2.3029 2.1632
C -0.0041 -0.3978 -1.4267
C -2.1986 -1.0283 -2.2965
H 0.5222 -1.3144 -1.7397
H 1.9999 3.5554 3.0384
H -1.8230 -3.0334 -2.5477
H -0.8929 -2.0768 -3.4886
C 2.1445 0.4324 -0.7015
N -1.3992 -0.6848 -1.1225
H -3.2167 -1.1905 -1.9442
H -0.4783 1.4736 -2.4140
H 1.3885 -2.5935 -0.2838
H -2.2131 -0.1626 -2.9555
C 0.9311 3.4562 3.2168
H -1.2975 -0.3857 1.5602
C 0.1995 0.6288 -2.5332
C 0.7373 0.1322 -0.1862
H 2.6596 1.1429 -0.0588
C -0.7819 -1.2722 1.1833
H 1.0468 -0.4391 1.8620
H 2.7429 -0.4688 -0.7956
H -0.9725 1.3434 0.4069
O 0.7164 1.8468 1.4887
S 1.9317 1.1666 -2.3660
H 0.5534 4.4025 3.6011
H 0.7765 2.6877 3.9715
H -1.0047 -2.6673 -0.4223
C 0.1074 1.4513 0.2766
H 0.2777 2.2240 -0.4811
C -1.4689 -1.7226 -0.0994
H 0.0633 0.2082 -3.5273
H 1.3029 -2.9155 1.4436
H -0.8645 3.0120 2.1055
H -1.7351 -2.3493 2.4967
C 0.2168 3.0895 1.9394

Rotational constants (GHz): 0.494, 0.345, 0.266